Proton affinities, calculated (isolated molecules, 298.15 K, ±2 kJ/mol)

**c1ccc(-c2cnc(C3CC3)cn2)cc1**

ion formed	atom	proton affinity (kJ/mol)
c1ccc(-c2cnc(C3CC3)c[nH+]2)cc1	N	933
c1ccc(-c2c[nH+]c(C3CC3)cn2)cc1	N	923

**c1ccc(Cc2cnccn2)cc1**

ion formed	atom	proton affinity (kJ/mol)
c1ccc(Cc2cncc[nH+]2)cc1	N	924
c1ccc(Cc2c[nH+]ccn2)cc1	N	909

**c1cnc(C2CC2)cn1**

ion formed	atom	proton affinity (kJ/mol)
c1c[nH+]cc(C2CC2)n1	N	905
c1c[nH+]c(C2CC2)cn1	N	901

**c1cnccn1**

ion formed	atom	proton affinity (kJ/mol)
c1c[nH+]ccn1	N	875

**Brc1ncccc1Cc1ccccc1**

ion formed	atom	proton affinity (kJ/mol)
Brc1[nH+]cccc1Cc1ccccc1	N	929

**C#Cc1cccnc1-c1ccccc1**

ion formed	atom	proton affinity (kJ/mol)
C#Cc1ccc[nH+]c1-c1ccccc1	N	953

**C#Cc1cccnc1Br**

ion formed	atom	proton affinity (kJ/mol)
C#Cc1ccc[nH+]c1Br	N	904

**C#Cc1cccnc1C**

ion formed	atom	proton affinity (kJ/mol)
C#Cc1ccc[nH+]c1C	N	940